**Enthalpies of homolysis (calculated, gas phase, 298.15 K, ±2 kJ/mol)**

COCC=CN=[N+]=[N-]:

bond,radicals formed,enthalpy of homolysis (kJ/mol)
C-O,methoxy radical (C[O]) + [CH2]C=CN=[N+]=[N-],282
C-H,CO[CH]C=CN=[N+]=[N-] + hydrogen atom ([H]),326
C-O,methyl radical ([CH3]) + [N-]=[N+]=NC=CC[O],352
C-N,[CH]=CCOC + [N]=[N+]=[N-],362
C-H,[CH2]OCC=CN=[N+]=[N-] + hydrogen atom ([H]),404
C-C,[CH2]OC + [CH]=CN=[N+]=[N-],414
C-H,COCC=[C]N=[N+]=[N-] + hydrogen atom ([H]),453
C-H,COC[C]=CN=[N+]=[N-] + hydrogen atom ([H]),470

NC(=O)C1CC(=O)N(C=O)C1:

bond,radicals formed,enthalpy of homolysis (kJ/mol)
C-C,N[C]=O + O=CN1C[CH]CC1=O,353
C-H,NC(=O)[C]1CC(=O)N(C=O)C1 + hydrogen atom ([H]),386
C-H,NC(=O)C1[CH]N(C=O)C(=O)C1 + hydrogen atom ([H]),396
C-H,NC(=O)C1[CH]C(=O)N(C=O)C1 + hydrogen atom ([H]),401
C-H,NC(=O)C1CC(=O)N([C]=O)C1 + hydrogen atom ([H]),407
C-N,NC(=O)C1C[N]C(=O)C1 + formyl radical ([CH]=O),419
C-N,amino radical ([NH2]) + O=[C]C1CC(=O)N(C=O)C1,421
N-H,[NH]C(=O)C1CC(=O)N(C=O)C1 + hydrogen atom ([H]),473